Tautomers (computed, gas phase, 298.15 K, ±0.5 kcal/mol)

tautomer A: tautomer B, ΔH (A to B) (kcal/mol), ΔG (A to B) (kcal/mol)
COc1cnc(N(C)C)[nH]1: COc1c[nH]c(N(C)C)n1, -2.7, -3.0
C=C(O)Nc1cccc2cc(N)[nH]c12: CC(=O)Nc1cccc2cc(N)[nH]c12, -25.0, -25.6
CC(=O)Nc1cccc2c1NC(=N)C2: CC(=O)Nc1cccc2cc(N)[nH]c12, -3.5, -3.6
C=C(O)Nc1cccc2c1NC(=N)C2: CC(=O)Nc1cccc2cc(N)[nH]c12, -27.2, -27.7
CC(O)=Nc1cccc2c1N=C(N)C2: CC(=O)Nc1cccc2cc(N)[nH]c12, -9.2, -9.9
C[Si](C)(C)CC(O)=Cc1ccc(Cl)cc1: C[Si](C)(C)CC(=O)Cc1ccc(Cl)cc1, -9.0, -8.8
C[Si](C)(C)C=C(O)Cc1ccc(Cl)cc1: C[Si](C)(C)CC(=O)Cc1ccc(Cl)cc1, -11.6, -11.2
C=C(O)Oc1ccoc1: CC(=O)Oc1ccoc1, -28.0, -28.1
OC(=S)CC(F)(F)F: O=C(S)CC(F)(F)F, -3.6, -4.0
C=CC1OC(C(=O)OC)=CC1=O: C=Cc1oc(C(=O)OC)cc1O, -3.4, -3.7
CC(O)=CNc1cccc(CN)c1: CC(=O)CNc1cccc(CN)c1, -7.2, -8.0
C=C(O)CNc1cccc(CN)c1: CC(=O)CNc1cccc(CN)c1, -11.4, -12.6
CC(O)C=Nc1cccc(CN)c1: CC(=O)CNc1cccc(CN)c1, -7.7, -8.5
N=c1[nH][nH][nH]c1=NN: NNc1[nH]nnc1N, -21.1, -21.7
N=NC1=C(N)NNN1: NNc1[nH]nnc1N, -33.1, -33.9
N=NC1NNN=C1N: NNc1[nH]nnc1N, -24.5, -24.9
NNc1n[nH]nc1N: NNc1[nH]nnc1N, 5.8, 6.1
COC1C=C(O)N(OC)C1: COC1CC(=O)N(OC)C1, -19.2, -19.6
CC=C(S)OCS(C)=O: CCC(=S)OCS(C)=O, -10.6, -11.0
C=C(O)CCC(=O)OOC(=C)O: CC(=O)CCC(=O)OOC(C)=O, -36.2, -37.8
C=C(O)CCC(=O)OOC(C)=O: CC(=O)CCC(=O)OOC(C)=O, -12.2, -13.2